Calculated enthalpies of homolysis (isolated molecules, 298.15 K, ±0.02 eV)

**CC(=O)c1cscn1**

{"bond": "C-C", "radicals_formed": "[CH3] + O=[C]c1cscn1", "enthalpy_of_homolysis_ev": 3.826}
{"bond": "C-C", "radicals_formed": "C[C]=O + [c]1cscn1", "enthalpy_of_homolysis_ev": 4.378}
{"bond": "C-H", "radicals_formed": "[CH2]C(=O)c1cscn1 + [H]", "enthalpy_of_homolysis_ev": 4.149}
{"bond": "C-H", "radicals_formed": "CC(=O)c1[c]scn1 + [H]", "enthalpy_of_homolysis_ev": 5.219}
{"bond": "C-H", "radicals_formed": "CC(=O)c1cs[c]n1 + [H]", "enthalpy_of_homolysis_ev": 4.852}

**CC(=O)c1nc(F)cs1**

{"bond": "C-C", "radicals_formed": "[CH3] + O=[C]c1nc(F)cs1", "enthalpy_of_homolysis_ev": 3.878}
{"bond": "C-C", "radicals_formed": "C[C]=O + Fc1cs[c]n1", "enthalpy_of_homolysis_ev": 4.318}
{"bond": "C-F", "radicals_formed": "CC(=O)c1n[c]cs1 + [F]", "enthalpy_of_homolysis_ev": 5.517}
{"bond": "C-H", "radicals_formed": "[CH2]C(=O)c1nc(F)cs1 + [H]", "enthalpy_of_homolysis_ev": 4.155}
{"bond": "C-H", "radicals_formed": "CC(=O)c1nc(F)[c]s1 + [H]", "enthalpy_of_homolysis_ev": 5.225}

**CC(=O)c1nc(N)cs1**

{"bond": "C-C", "radicals_formed": "[CH3] + Nc1csc([C]=O)n1", "enthalpy_of_homolysis_ev": 3.834}
{"bond": "C-C", "radicals_formed": "C[C]=O + Nc1cs[c]n1", "enthalpy_of_homolysis_ev": 4.294}
{"bond": "C-N", "radicals_formed": "CC(=O)c1n[c]cs1 + [NH2]", "enthalpy_of_homolysis_ev": 4.659}
{"bond": "C-H", "radicals_formed": "[CH2]C(=O)c1nc(N)cs1 + [H]", "enthalpy_of_homolysis_ev": 4.157}
{"bond": "N-H", "radicals_formed": "CC(=O)c1nc([NH])cs1 + [H]", "enthalpy_of_homolysis_ev": 3.910}
{"bond": "C-H", "radicals_formed": "CC(=O)c1nc(N)[c]s1 + [H]", "enthalpy_of_homolysis_ev": 5.157}

**CC(=O)c1nc(O)cs1**

{"bond": "C-C", "radicals_formed": "[CH3] + O=[C]c1nc(O)cs1", "enthalpy_of_homolysis_ev": 3.840}
{"bond": "C-C", "radicals_formed": "C[C]=O + Oc1cs[c]n1", "enthalpy_of_homolysis_ev": 4.312}
{"bond": "C-O", "radicals_formed": "CC(=O)c1n[c]cs1 + [OH]", "enthalpy_of_homolysis_ev": 5.008}
{"bond": "C-H", "radicals_formed": "[CH2]C(=O)c1nc(O)cs1 + [H]", "enthalpy_of_homolysis_ev": 4.159}
{"bond": "O-H", "radicals_formed": "CC(=O)c1nc([O])cs1 + [H]", "enthalpy_of_homolysis_ev": 3.736}
{"bond": "C-H", "radicals_formed": "CC(=O)c1nc(O)[c]s1 + [H]", "enthalpy_of_homolysis_ev": 5.214}